## Reaction enthalpies from bond strengths, calculated (isolated molecules, 298.15 K, bond dissociation enthalpies in kcal/mol, ±0.5 kcal/mol)

CCc1ccsc1 + hydrogen peroxide (OO) → CC(O)c1ccsc1 + water (O): ΔH -64.8 kcal/mol
  broken: C-H in CCc1ccsc1 87.5, O-O in hydrogen peroxide (OO) 50.1
  formed: C-O in CC(O)c1ccsc1 83.8, H-O in water (O) 118.6